Reaction thermochemistry (computed, gas phase, 298.15 K, machine-learned potential, ±0.04 eV)

reaction	ΔH (eV)	ΔG (eV)	log10 K
C#CCC(N=O)c1ccc(OC)cc1 + chlorine, ClCl ⇌ C#CCC(N=O)c1ccc(OCCl)cc1 + hydrogen chloride, Cl	-1.295	-1.261	21.3
C#CCC(N=O)c1ccc(OC)cc1 + methane, C ⇌ ethylacetylene, C#CCC + COc1ccc(CN=O)cc1	0.195	0.077	-1.3
C#CCC(N=O)c1ccc(OC)cc1 + nitric acid, O[N+](=O)[O-] ⇌ C#CCC(N=O)c1ccc(OC)c([N+](=O)[O-])c1 + water, O	-1.048	-0.985	16.7
C#CCC(N=O)c1ccc(OC)cc1 + chlorine, ClCl ⇌ C#CC(Cl)C(N=O)c1ccc(OC)cc1 + hydrogen chloride, Cl	-1.106	-1.080	18.3